Distorted molecules, calculated positions (Å) and forces (eV/Å, ±0.009). Atoms in the order of the SMILES, hydrogens last

CP(C)/C=N/C(=O)CS:

Energy above the relaxed shape: 4.320 eV

19
positions, forces
C 0.174 0.040 -2.909 -5.545 -3.109 1.608
P 0.308 1.217 -1.662 0.229 2.416 4.447
C -1.271 1.525 -0.826 -3.680 -1.385 -8.079
C 0.825 0.264 -0.119 3.381 0.167 -7.757
N 0.378 0.376 0.989 0.421 0.476 5.157
C 1.315 -0.339 2.000 -6.503 0.799 -1.906
O 2.459 -0.426 1.945 3.784 0.065 0.121
C 0.298 -1.027 2.810 0.341 -2.049 4.845
S -0.689 -2.255 1.935 4.111 -3.888 2.951
H -0.282 0.514 -3.774 -0.111 -0.401 -0.107
H 1.115 -0.297 -3.103 2.436 -1.264 -0.715
H -0.592 -0.903 -2.365 2.251 2.396 -2.329
H -1.457 2.252 -0.207 0.250 3.841 3.867
H -2.002 2.079 -1.786 1.919 -1.216 2.016
H -2.024 0.762 -0.677 0.570 -0.951 0.450
H 1.769 -0.217 -0.461 -0.035 -0.477 1.223
H -0.336 -0.426 3.559 0.942 -0.340 -1.739
H 0.871 -1.711 3.541 -0.691 0.837 -0.956
H -1.441 -1.547 1.370 -4.071 4.083 -3.100

Bond to hydrogen, length, relaxed length, force on H away from its neighbour:
C1–H10 1.087 1.088 -0.043
C1–H11 1.018 1.089 2.806
C1–H12 1.331 1.089 -3.944
C3–H13 0.973 1.088 5.283
C3–H14 1.328 1.088 -3.022
C3–H15 1.082 1.090 0.336
C4–H16 1.113 1.097 -0.199
C8–H17 1.151 1.087 -1.828
C8–H18 1.153 1.086 -1.445
S9–H19 1.177 1.337 6.544

C#C[C@@H](C=O)CCO:

Energy above the relaxed shape: 1.027 eV

16
positions, forces
C -2.459 1.904 0.370 -1.832 1.295 0.023
C -1.385 1.409 0.186 -2.203 0.988 0.404
C -0.235 0.694 0.053 6.105 -2.119 -0.170
C 0.534 0.456 1.410 -5.404 1.500 2.033
O 1.675 0.375 1.648 2.843 -0.469 -0.592
C -0.359 -0.691 -0.627 -2.571 1.100 -0.712
C 0.884 -1.482 -0.683 2.491 -2.580 -0.032
O 2.080 -0.789 -1.161 -2.948 -2.875 -3.191
H -3.394 2.470 0.426 0.969 -0.670 0.047
H 0.566 1.218 -0.527 -0.786 -0.031 0.103
H -0.229 0.523 2.336 1.053 -0.433 -1.510
H -1.169 -1.245 -0.067 0.814 0.284 -0.797
H -0.747 -0.416 -1.661 0.387 -0.782 1.112
H 1.152 -1.974 0.311 -0.496 0.856 -0.960
H 0.768 -2.389 -1.369 0.002 1.419 0.707
H 2.379 -0.293 -0.483 1.581 2.516 3.538

Bond to hydrogen, length, relaxed length, force on H away from its neighbour:
C1–H9 1.094 1.062 -1.172
C3–H10 1.119 1.091 -0.630
C4–H11 1.202 1.103 -1.856
C6–H12 1.130 1.091 -1.118
C6–H13 1.138 1.090 -1.331
C7–H14 1.141 1.092 -1.322
C7–H15 1.143 1.089 -1.550
O8–H16 0.892 0.963 4.620

O[C@@H]1CCC=C[C@H]1c1ccc(Cl)cc1:

Energy above the relaxed shape: 2.296 eV

27
positions, forces
O 1.397 1.536 -1.205 -2.576 -0.437 -7.888
C 0.612 0.352 -1.373 2.401 -0.462 0.918
C 0.287 0.142 -2.805 -6.456 1.243 1.459
C -0.489 -1.201 -3.030 2.412 1.382 1.029
C -1.370 -1.460 -1.908 -2.870 -0.333 3.813
C -1.472 -0.759 -0.684 -0.201 -2.556 -3.205
C -0.507 0.350 -0.368 -4.672 1.364 -5.750
C -0.181 0.348 0.942 2.929 -0.892 8.670
C 0.236 -0.840 1.600 1.131 2.102 1.712
C 0.788 -0.804 2.962 -0.656 -2.497 -2.594
C 0.795 0.346 3.642 -0.456 3.011 1.259
Cl 1.328 0.347 5.320 0.002 0.059 -0.481
C 0.297 1.606 3.095 0.803 -3.886 -0.372
C -0.162 1.510 1.807 -0.553 0.534 -1.819
H 1.644 1.554 -0.387 2.409 0.332 7.590
H 1.228 -0.504 -1.083 0.363 -0.222 0.197
H -0.528 0.981 -2.981 1.520 -1.302 -0.214
H 1.025 0.277 -3.471 2.878 0.484 -1.930
H 0.253 -1.985 -3.088 0.193 -0.496 -0.206
H -0.997 -1.156 -3.950 -0.724 -0.043 -1.115
H -2.094 -2.332 -1.993 0.902 1.177 -0.065
H -2.282 -1.088 0.022 1.149 0.550 -0.602
H -1.136 1.272 -0.546 0.734 -0.354 -0.122
H 0.298 -1.751 1.080 -0.102 -1.015 -0.586
H 1.195 -1.758 3.390 -0.562 1.195 -0.364
H 0.350 2.492 3.652 -0.136 0.987 0.593
H -0.563 2.409 1.341 0.136 0.071 0.072

Bond to hydrogen, length, relaxed length, force on H away from its neighbour:
O1–H15 0.855 0.962 7.968
C2–H16 1.094 1.097 0.430
C3–H17 1.183 1.093 -1.939
C3–H18 1.003 1.089 3.464
C4–H19 1.081 1.095 0.503
C4–H20 1.052 1.091 1.323
C5–H21 1.137 1.084 -1.473
C6–H22 1.124 1.083 -1.367
C7–H23 1.130 1.094 -0.678
C9–H24 1.051 1.083 1.164
C10–H25 1.122 1.080 -1.359
C13–H26 1.048 1.080 1.143
C14–H27 1.089 1.082 -0.022